Tautomers, calculated (isolated molecules, 298.15 K, ±4 kJ/mol)

| tautomer A | tautomer B | ΔH (A to B) (kJ/mol) | ΔG (A to B) (kJ/mol) | B at equilibrium (%) |
| --- | --- | --- | --- | --- |
| CC[Si](C)(C)C=C(O)c1cc(C)cc(SC)c1 | CC[Si](C)(C)CC(=O)c1cc(C)cc(SC)c1 | -53.9 | -51.1 | >99 |
| CC[Si](C)(C)c1ccn[nH]1 | CC[Si](C)(C)c1cc[nH]n1 | 6.1 | 5.8 | 9 |
| CC[Si](C)(CC(O)=C1CCCCC1)c1ccccc1Cl | CC[Si](C)(CC(=O)C1CCCCC1)c1ccccc1Cl | -59.1 | -58.3 | >99 |
| CC[Si](C)(C=C(O)C1CCCCC1)c1ccccc1Cl | CC[Si](C)(CC(=O)C1CCCCC1)c1ccccc1Cl | -52.8 | -51.9 | >99 |
| CC[Si](C)(COC(F)(F)F)C1=CC(NC)=C(Cl)CC1=S | CC[Si](C)(COC(F)(F)F)c1cc(NC)c(Cl)cc1S | -100.9 | -99.6 | >99 |